## Conformers (calculated, gas phase, atoms numbered as in the SMILES, hydrogens last, from a machine-learned potential, ±0.1 kcal/mol)

### CC(=O)/C(=C/[C@@H]1CCC[C@H](C(C)(C)C)C1)N[C@@H]1ONC[C@H]1C#N

conformer,shape,ΔE (kcal/mol)
1,C1-C2-C4-C5 -4°; C4-C5-C6-C7 -61°; C9-C10-C11-C12 -58°; C2-C4-N16-C17 113°; C4-N16-C17-O18 -48°; C5 on C6 equatorial; C11 on C10 equatorial; hydrogen bond N16-H···O3 2.10 Å,0.00
2,C1-C2-C4-C5 5°; C4-C5-C6-C7 -175°; C9-C10-C11-C12 170°; C2-C4-N16-C17 -142°; C4-N16-C17-O18 171°; C5 on C6 equatorial; C11 on C10 equatorial; hydrogen bond N16-H···O3 2.08 Å,2.15
3,C1-C2-C4-C5 8°; C4-C5-C6-C7 102°; C9-C10-C11-C12 53°; C2-C4-N16-C17 116°; C4-N16-C17-O18 -77°; C5 on C6 equatorial; C11 on C10 equatorial; hydrogen bond N16-H···O3 2.08 Å,3.15
4,C1-C2-C4-C5 7°; C4-C5-C6-C7 -131°; C9-C10-C11-C12 56°; C2-C4-N16-C17 95°; C4-N16-C17-O18 -58°; C5 on C6 equatorial; C11 on C10 equatorial; hydrogen bond N19-H···O3 2.13 Å,3.40
5,C1-C2-C4-C5 -3°; C4-C5-C6-C7 -155°; C9-C10-C11-C12 -55°; C2-C4-N16-C17 42°; C4-N16-C17-O18 161°; C5 on C6 equatorial; C11 on C10 equatorial,4.10

### CC(=O)/C(=C\[C@@H]1CCC[C@@H](C(C)(C)C)C1)N[C@H]1ONC[C@@H]1C#N

conformer,shape,ΔE (kcal/mol)
1,C1-C2-C4-C5 4°; C4-C5-C6-C7 -106°; C9-C10-C11-C12 169°; C2-C4-N16-C17 -105°; C4-N16-C17-O18 51°; C5 on C6 equatorial; C11 on C10 axial; hydrogen bond N19-H···O3 2.27 Å,0.00
2,C1-C2-C4-C5 8°; C4-C5-C6-C7 -119°; C9-C10-C11-C12 54°; C2-C4-N16-C17 -107°; C4-N16-C17-O18 50°; hydrogen bond N19-H···O3 2.28 Å,0.96
3,C1-C2-C4-C5 -116°; C4-C5-C6-C7 -106°; C9-C10-C11-C12 67°; C2-C4-N16-C17 61°; C4-N16-C17-O18 -76°; C5 on C6 axial; C11 on C10 equatorial,1.60
4,C1-C2-C4-C5 48°; C4-C5-C6-C7 -175°; C9-C10-C11-C12 -59°; C2-C4-N16-C17 31°; C4-N16-C17-O18 51°; C5 on C6 axial; C11 on C10 equatorial,2.35
5,C1-C2-C4-C5 152°; C4-C5-C6-C7 -139°; C9-C10-C11-C12 176°; C2-C4-N16-C17 179°; C4-N16-C17-O18 172°,3.26

### CC(=O)/C(=C\[Si](C)(C)C)c1nnn[nH]1

conformer,shape,ΔE (kcal/mol)
1,C1-C2-C4-C5 42°; C4-C5-Si6-C7 33°; C2-C4-C10-N11 163°; hydrogen bond N14-H···O3 2.12 Å,0.00
2,C1-C2-C4-C5 -165°; C4-C5-Si6-C7 57°; C2-C4-C10-N11 37°,0.05
3,C1-C2-C4-C5 161°; C4-C5-Si6-C7 -168°; C2-C4-C10-N11 -34°,0.05

### CC(=O)/C(=C/c1ccccc1Cc1ccoc1)[C@@]1(CO)CNCS1

conformer,shape,ΔE (kcal/mol)
1,C1-C2-C4-C5 -33°; C4-C5-C6-C7 -96°; C10-C11-C12-C13 -122°; C11-C12-C13-C14 47°; C2-C4-C18-C19 89°; hydrogen bond O20-H···O3 1.94 Å,0.00
2,C1-C2-C4-C5 24°; C4-C5-C6-C7 -73°; C10-C11-C12-C13 -114°; C11-C12-C13-C14 -157°; C2-C4-C18-C19 -77°,0.53
3,C1-C2-C4-C5 23°; C4-C5-C6-C7 -73°; C10-C11-C12-C13 -123°; C11-C12-C13-C14 42°; C2-C4-C18-C19 -81°; hydrogen bond N22-H···O20 2.19 Å,0.85
4,C1-C2-C4-C5 -33°; C4-C5-C6-C7 -99°; C10-C11-C12-C13 -77°; C11-C12-C13-C14 -50°; C2-C4-C18-C19 90°; hydrogen bond O20-H···O3 1.96 Å,2.87
5,C1-C2-C4-C5 -18°; C4-C5-C6-C7 70°; C10-C11-C12-C13 108°; C11-C12-C13-C14 161°; C2-C4-C18-C19 85°; hydrogen bond O20-H···O3 2.02 Å,3.43

### CC(=O)/C(=C\c1ccccc1Cc1ccoc1)[C@@]1(CO)CNCS1

conformer,shape,ΔE (kcal/mol)
1,C1-C2-C4-C5 63°; C4-C5-C6-C7 50°; C10-C11-C12-C13 -101°; C11-C12-C13-C14 64°; C2-C4-C18-C19 167°,0.00
2,C1-C2-C4-C5 63°; C4-C5-C6-C7 47°; C10-C11-C12-C13 103°; C11-C12-C13-C14 -56°; C2-C4-C18-C19 167°,0.23
3,C1-C2-C4-C5 -79°; C4-C5-C6-C7 98°; C10-C11-C12-C13 115°; C11-C12-C13-C14 -52°; C2-C4-C18-C19 48°; hydrogen bond O20-H···O3 2.03 Å,1.76
4,C1-C2-C4-C5 -74°; C4-C5-C6-C7 -62°; C10-C11-C12-C13 -115°; C11-C12-C13-C14 43°; C2-C4-C18-C19 46°; hydrogen bond O20-H···O3 2.06 Å,1.83
5,C1-C2-C4-C5 60°; C4-C5-C6-C7 54°; C10-C11-C12-C13 -105°; C11-C12-C13-C14 -115°; C2-C4-C18-C19 -82°; hydrogen bond N22-H···O20 2.22 Å,3.32

### CC(=O)/C(=C\c1ccoc1)n1cnnc1

conformer,shape,ΔE (kcal/mol)
1,C1-C2-C4-C5 175°; C4-C5-C6-C7 -176°; C2-C4-N11-C12 -86°,0.00
2,C1-C2-C4-C5 -157°; C4-C5-C6-C7 -5°; C2-C4-N11-C12 69°,0.60
3,C1-C2-C4-C5 71°; C4-C5-C6-C7 22°; C2-C4-N11-C12 -43°,2.59